# Isomers (computed, isolated molecules, 298.15 K)

## C9H9F3 (±0.5 kcal/mol)

isomer,relative enthalpy (kcal/mol)
Fc1ccc(CCC(F)F)cc1,0.0
CCc1cc(F)cc(C(F)F)c1,1.5
C=C/C=C/C=C/C=C/C(F)(F)F,33.9

## C14H11NO5 (±0.9 kcal/mol)

isomer,relative enthalpy (kcal/mol)
COC(=O)c1cc(O)c(C(=O)Oc2ccccc2)cn1,0.0
O=C(O)c1cccc(C(=O)Oc2ccc(CO)cc2)n1,0.1

## C6H8N2O (±0.4 kcal/mol)

isomer,relative enthalpy (kcal/mol)
C=Cc1nc(CN)co1,0.0
Nc1nc(C2CC2)co1,0.3

## C13H17N5S (±0.8 kcal/mol)

isomer,relative enthalpy (kcal/mol)
C[C@@H](C[C@@H]1CCCSC1)c1cnc2nncnc2n1,0.0
c1nnc2cc(NC[C@@H]3CCCCCS3)cnc2n1,2.0
c1ncc2nnncc2c1S[C@@H]1CCCCNCC1,31.5

## C11H14OS (±0.2 kcal/mol)

isomer,relative enthalpy (kcal/mol)
COC[C@@H]1C[C@H]1/C=C\c1cccs1,0.0
COC[C@@H]1C[C@@H]1/C=C/c1cccs1,0.0
COC[C@@H]1C[C@H]1/C=C/c1cccs1,0.4
COC[C@@H]1C[C@@H]1/C=C\c1cccs1,1.2

## C13H15NO (±0.7 kcal/mol)

isomer,relative enthalpy (kcal/mol)
COc1ccc([C@@H]2CC[C@H](C#N)C2)cc1,0.0
C=C(C)CC(=O)/C=C/c1ccc(N)cc1,4.5
C=CCC(=O)Nc1cccc(C2CC2)c1,9.1
Cc1ccc(CC(=O)/N=C\C2CC2)cc1,10.3